## Geometry (calculated, isolated molecules, Å, at the energy minimum)

42
C14H22N4OS
H -1.7340 0.3839 -2.1001
C -1.7737 -1.3505 -3.3483
C 0.8486 0.8569 -0.2829
C 0.2793 -0.0665 0.7970
H -2.3924 0.8375 2.7748
H -1.6253 -1.1495 -5.2840
H -0.4434 2.1940 3.3788
H -3.1281 0.5872 0.4405
C 0.6803 -2.4634 1.6911
C -2.0953 0.8618 0.6548
N 2.3945 2.2998 -2.0317
H 0.4196 -0.3589 -3.3225
H 2.8049 -0.7619 2.0398
O -1.4155 -0.6218 -4.5122
N 1.6785 1.2847 -2.4955
H 1.0645 -1.7460 -0.2704
H -1.4998 -0.9858 1.5013
C 0.8790 0.5904 -1.6820
C 2.6349 -1.0823 1.0118
H -0.3362 -2.7889 1.4793
H -1.3328 -2.3509 -3.3601
H -0.1768 2.6387 1.7061
H -2.5836 2.4295 2.0598
H 3.0442 -0.3204 0.3498
H 1.4107 0.9142 2.3663
C 1.1556 -1.3609 0.7476
C -1.2267 -0.3947 0.6228
N 0.2012 -0.4274 -2.3332
H 3.2060 -1.9970 0.8548
S -1.6696 -1.5475 -0.6988
H 1.3270 -3.3325 1.5707
H -1.7769 1.5647 -0.1205
H 0.7410 -2.1572 2.7358
H 2.7759 3.4744 -0.4011
C -1.2293 -0.5853 -2.1560
H 0.1127 -0.1297 2.9270
C 2.2394 2.6061 -0.7552
N 1.5254 1.9163 0.1367
C -0.5280 1.8347 2.3517
C -1.9813 1.5208 2.0254
C 0.3817 0.6191 2.1780
H -2.8564 -1.4358 -3.2470

Structure: CC(C)[C@]12CCCC[C@H]1S[C@H](CO)Nc1nncnc12

42
C14H22N4OS
C -0.0130 -0.2238 0.6670
H 0.6348 -0.8106 -2.8023
H 0.4078 2.1433 2.4086
H -1.7258 0.2039 -3.0720
H -2.6435 0.1428 1.4041
N -1.1273 0.2083 -2.2505
H -0.2433 -0.3771 -5.2539
H 1.3043 0.5487 3.1682
C -1.0116 -1.0984 -0.1205
H 0.8844 2.5746 0.7581
H 2.4926 1.3299 1.0057
H 0.0898 2.0128 -3.8169
N -3.1414 -2.4712 -1.1831
C -1.5623 -0.7994 -1.4011
H -1.7714 0.8495 2.7640
O -0.5492 0.4785 -4.9466
H -1.0810 1.4321 -0.1474
C 0.2615 0.2132 -2.6642
C 0.3633 0.9721 -3.9835
C 2.5618 0.2779 0.7276
H -2.6239 1.8876 1.6310
C 1.3367 -0.1219 -0.1130
H 1.5349 -1.0998 3.7053
H 3.5866 -0.2076 2.5498
H 2.9057 -1.5993 1.7192
C 0.2716 -0.9694 1.9930
S 1.3682 1.0361 -1.5098
H -0.6096 3.1880 1.4354
H -2.9002 -3.6857 0.4441
H 0.4749 -2.0121 1.7432
N -1.5010 -2.1626 0.4967
C -0.7630 1.1391 0.8550
H -0.6377 -0.9955 2.5892
H 1.3932 0.9335 -4.3401
C 2.7191 -0.5552 1.9876
C 0.0456 2.3166 1.3976
C -2.0215 0.9832 1.7109
N -2.6232 -1.4584 -1.8670
C 1.4508 -0.4720 2.8167
H 3.4402 0.1801 0.0886
H 1.5409 -1.1165 -0.5245
C -2.5187 -2.8154 -0.0699

Structure: CC(C)[C@]12CCCC[C@@H]1S[C@H](CO)Nc1nncnc12

43
C13H27N3
H 0.5486 2.2628 -0.3816
H -2.3501 2.2996 -2.7513
H 1.6486 1.6196 -1.5585
H 0.3140 -1.1109 2.2157
H 0.0607 2.5432 -2.9156
H -1.3234 1.8227 0.6947
H -3.4492 1.4115 -0.7912
H 0.5929 -2.6178 -0.5722
H 4.7546 -1.2676 -0.7253
C -1.7292 0.8641 0.3610
C -0.3346 1.7406 -2.2893
C 1.8925 -0.2813 0.1701
H -0.3727 0.8483 -2.9224
H 0.4917 -0.6093 -1.3718
H 1.8175 -1.3025 0.5466
H -0.9399 0.0555 2.5816
N 2.1565 0.6584 1.2646
H 3.1722 0.6055 -1.1070
H 1.2596 1.0061 3.1245
N 3.0025 -0.3316 -0.7617
H -1.6012 -1.5352 -0.9011
C -2.4265 1.0807 -0.9845
C -0.1049 -0.1502 1.9094
C 0.5771 0.0815 -0.5283
H -3.2447 -1.2951 0.9182
C -2.4015 -1.9747 1.0247
H 0.2033 -2.9204 1.1236
C 0.6490 1.4885 -1.1440
C -0.6185 -0.2036 0.4506
H -2.5147 0.1406 -1.5338
N 4.1720 -0.7823 -0.0582
C -1.7434 2.1198 -1.8609
H 0.5460 1.8961 1.7997
C 0.9616 0.9251 2.0792
C -1.2237 -1.6009 0.1236
H -2.4786 0.6005 1.1071
C -0.2239 -2.7589 0.1327
H -2.1051 -1.9882 2.0748
H -0.7415 -3.6771 -0.1466
H -2.7542 -2.9750 0.7731
H -1.7047 3.0669 -1.3137
H 2.8633 0.2361 1.8520
H 4.7019 0.0088 0.2913

Structure: CC(C)[C@]12CCCCC[C@H]1[C@@H](NN)NCC2

43
C13H27N3
H 0.8422 2.0914 1.1307
H 0.3118 -2.8243 0.2041
H -2.0842 -1.5202 2.5595
H -0.1960 3.0083 -1.2063
H 1.4731 -2.9928 -1.1008
H -3.7452 -0.8430 0.9469
N 0.2932 2.2244 -1.6187
C -2.8378 -0.2387 1.0151
H -1.5416 -1.6024 -0.0141
H 1.2149 -0.2079 2.4952
H -0.0328 -2.1266 -1.3844
H -1.5909 1.4532 -1.8912
H -1.0852 1.2883 0.3547
C 1.5460 2.0043 -0.8965
C -1.8999 -0.5833 -0.1389
H 1.8866 -0.5849 -1.1340
C -0.7451 0.4268 -0.2310
H -0.9495 1.3121 2.4467
H 2.0543 2.9653 -0.8176
N -0.1879 0.7039 -3.9594
C 0.7497 -2.3101 -0.6528
H -2.4549 -0.5713 -1.0791
H 2.1884 1.3758 -1.5162
H 0.1569 -1.4751 1.9350
C -0.6041 1.0620 -1.6231
H 3.3449 -2.0620 0.0242
C 1.4712 -1.0310 -0.2271
C 0.5911 0.0576 0.4645
H -2.9386 -0.1119 3.1490
C 2.6813 -1.4371 0.6223
H -0.6743 0.1615 3.7237
H 0.0887 1.6766 -3.8467
C 0.3074 -0.3918 1.9160
H 3.2606 -0.5858 0.9747
H 2.3781 -2.0224 1.4901
H 2.3630 1.2421 0.9424
C -0.8785 0.2408 2.6540
H 0.6299 -0.3082 -2.4889
H -1.1184 0.6881 -4.3548
C -2.2222 -0.4466 2.3956
N -0.2729 0.1066 -2.6639
H -3.1527 0.8046 0.9110
C 1.3799 1.3841 0.4903

Structure: CC(C)[C@]12CCCCC[C@@H]1[C@H](NN)NCC2

43
C13H27N3
C -0.5085 -0.7154 -1.8338
H -0.6085 0.1974 -2.4281
H -1.9143 -1.9564 -0.7244
H 2.6508 -1.0528 -2.1579
H -3.1127 -0.0306 0.8331
H 3.2148 0.5907 -2.4200
C -2.8447 0.6212 -0.0043
H 2.0984 -2.6012 1.5191
H -1.4951 1.8968 1.0793
C -1.9209 -1.2451 -1.5547
C 1.2175 1.9595 -1.2653
H -1.1525 1.7652 -0.6322
H 2.1173 2.4948 -1.5717
H 2.7610 -1.1083 0.8790
H -1.0435 -0.7748 0.8956
C -0.4420 0.0846 0.5743
H 0.8321 2.4473 -0.3727
H -1.0712 0.1340 3.0774
H 0.4371 0.1657 4.6346
H -3.5793 1.4296 -0.0138
H 1.5727 -2.2630 -0.8948
H 0.1453 -2.4559 0.1056
H -2.9067 0.5545 -2.1458
C 2.3259 -0.0190 -2.2583
N -0.3583 0.8349 2.8940
N 0.4615 0.9995 4.0580
N 1.0755 -0.9239 2.1800
H 0.0662 1.7546 4.5990
H 0.4846 2.0783 -2.0645
C 0.4490 0.3443 1.7913
C 0.9766 -1.7827 -0.1182
H 1.1867 1.1302 1.5918
H 1.7015 -0.7271 2.9514
H 0.0125 -1.4308 -2.4740
C -2.9664 -0.1538 -1.3132
C 1.8238 -1.6187 1.1331
H -3.9616 -0.6016 -1.3631
C -1.4527 1.1976 0.2454
C 1.5730 0.4923 -1.0271
H 1.7120 0.0561 -3.1563
C 0.3960 -0.4448 -0.6157
H 2.2868 0.4911 -0.2022
H -2.2401 -1.8143 -2.4301

Structure: CC(C)[C@]12CCCCC[C@@H]1[C@@H](NN)NCC2

43
C12H25N3O2S
C -0.9546 1.6949 0.3481
N -2.4385 -2.0911 -2.3472
H -2.1849 2.7160 -1.0888
C -0.5760 -0.1111 -1.8162
H -0.0240 -3.0212 0.4064
H -1.8382 1.2473 0.8122
H 1.3969 1.4404 -1.2037
C 0.2163 0.6981 0.4449
H -3.1858 -1.4719 -2.6327
N -1.6745 0.8347 -1.8061
H 1.7002 -1.3889 1.6066
O -1.2360 -0.9597 -4.1715
C -0.7637 -2.4904 1.0086
C 2.7698 0.4786 0.0881
C 1.5221 1.3358 -0.1248
H 2.7534 3.0950 0.0133
H 1.3925 -1.0015 3.2782
H -1.5997 -3.1782 1.1519
C 0.3974 0.3317 1.9359
H 1.8717 2.7611 1.4942
C 0.9199 -1.0658 2.2962
O -0.0100 -2.4953 -2.6387
H -0.5619 0.4601 2.4461
H -0.9748 -1.7624 3.0179
H 2.6597 -0.5345 -0.2959
S -1.0109 -1.5029 -2.8659
C -0.1802 -0.5469 -0.3973
H 0.6838 -1.1992 -0.5152
H 1.0393 3.4612 0.1070
C 1.7999 2.7428 0.4063
H 0.2154 -3.0350 2.8234
H -2.3823 -2.1470 -1.3279
H -0.7326 2.5928 0.9246
H -1.9111 1.0613 -2.7655
C -1.3182 2.0562 -1.0807
C -0.1756 -2.1244 2.3632
H 3.6131 0.9327 -0.4319
H 1.0558 1.0800 2.3796
H -0.4904 2.5937 -1.5617
H 0.3146 0.2656 -2.3375
H -1.8926 -0.7998 0.7149
N -1.2370 -1.3703 0.1972
H 3.0323 0.4175 1.1446

Structure: CC(C)[C@]12CCCCN[C@H]1[C@@H](S(N)(=O)=O)NCC2